**Geometry, computed (gas phase, Å, at the energy minimum)**

44
C17H21FN4O
H -1.8960 2.5903 3.0619
C -0.5180 1.3085 3.7482
H 2.9319 -2.2368 -1.9452
H -1.1229 1.1121 4.6313
H -0.9509 -5.1990 -1.7902
C 1.1385 -5.0982 -2.2942
H -0.7909 0.1654 0.7878
C -1.7541 2.7798 0.5407
C -0.0012 0.9108 0.9256
C 2.1101 -2.9314 -1.9291
C -2.4342 1.7641 -0.3712
H 0.9523 -0.1964 4.0705
H -1.9931 1.8285 -2.4887
C 0.9673 0.3734 1.9826
F 0.4309 2.2793 4.1566
H -3.3731 2.1838 -0.7309
C 1.4230 -0.1773 -0.8479
N -1.3511 1.8109 2.7197
H -0.4655 -0.7251 3.1638
H 3.1953 -4.6082 -2.6893
N 0.9655 1.3089 -3.8825
C -0.1063 1.7515 -1.5281
H -0.4072 -1.1018 -0.8237
H 1.2068 -6.1296 -2.6050
N -0.2177 -3.3164 -1.4406
H 1.7557 1.1119 2.1461
C 0.7491 1.1174 -0.3963
C 2.2386 -4.2496 -2.3373
H -2.7051 0.8914 0.2229
H -0.0638 2.8311 -1.3858
H 1.5911 1.7871 -0.2147
H -1.3302 3.5933 -0.0482
C 0.5089 1.5096 -2.8391
C -0.6821 2.1752 1.4630
H 1.4540 -0.5353 1.6268
O 2.6249 -0.2469 -1.0050
H 0.0981 2.9259 1.6446
C 0.2476 0.0909 3.2922
C -0.0647 -4.5803 -1.8398
H -2.5108 3.2470 1.1737
N 0.5641 -1.2208 -1.0581
C 0.8512 -2.5212 -1.4875
H -1.6754 0.2775 -1.7832
C -1.5907 1.3487 -1.5964

Structure: N#C[C@H]1CCC[C@H]2N[C@H](F)CC[C@@H]2[C@H]1C(=O)Nc1ccccn1

44
C17H21FN4O
H 2.6775 0.9570 4.0904
H -2.3831 1.4327 1.5770
H -0.4338 2.4783 2.5704
H 1.0114 0.4543 3.9621
C 1.6358 1.9305 2.4945
N 2.6635 -2.9732 0.2638
H 2.7731 -1.2530 3.2456
C -1.9421 -3.3118 -3.6759
C 2.0688 -2.2021 0.8880
H -0.3433 -1.2823 -5.8434
C -1.5516 -2.7964 -4.9058
C -0.5883 -1.6630 -2.6345
H -1.0460 1.4702 -1.1766
F -0.6495 3.9792 -1.0217
C 0.5565 -0.2620 0.7016
C -0.6787 -1.7185 -4.9120
H -2.2442 0.0451 0.5257
C -1.7448 0.9652 0.8213
C -1.4594 -2.7459 -2.5060
O -0.9796 -2.0339 0.2426
H -1.9090 -3.2158 -5.8341
C 0.2523 2.0024 1.8506
C -0.3984 0.6604 1.4968
C -0.2297 -1.1895 -0.2164
C -1.6195 1.9171 -0.3647
C 2.3848 -0.4900 2.5696
H 1.7823 2.8443 3.0735
H 0.8930 3.6576 0.8402
N -0.2006 -1.1535 -3.8029
H 0.6302 -0.2713 -1.8247
C 1.8948 0.7102 3.3723
H 0.6135 -1.7022 2.2715
H -1.5179 3.7612 0.7533
C 1.3532 -1.1775 1.6629
N 0.3757 2.8102 0.6350
H 1.2475 0.3489 0.1158
H -2.6177 -4.1534 -3.6221
H -2.6032 2.1776 -0.7536
H -0.6360 0.1469 2.4311
N -0.0197 -0.9889 -1.5457
C -0.8984 3.1664 0.0669
H 2.3828 1.9492 1.6965
H 3.2265 -0.1682 1.9518
H -1.7284 -3.1124 -1.5308

Structure: N#C[C@H]1CCC[C@H]2N[C@@H](F)CC[C@H]2[C@@H]1C(=O)Nc1ccccn1

44
C17H21FN4O
C 0.3371 -0.5630 1.7189
C 0.7131 -0.4141 0.2163
C -0.4550 -4.2173 -1.5382
C -1.0734 -0.0719 2.0885
H -0.2339 -4.8556 -0.6695
H 0.5528 -3.0841 -3.0002
C 0.3125 0.9757 -0.2889
H 2.1392 -1.9760 -1.4690
H 1.9361 1.7418 0.7070
C 0.7994 -3.5569 -2.0490
H -0.8242 5.8332 -1.4086
H 1.0449 7.1399 -0.3726
C -0.0250 5.3328 -0.8805
H -2.3075 -3.6961 -0.9730
F -0.9720 -5.0600 -2.5030
H 2.8374 5.8850 0.8138
C -0.0352 3.9499 -0.7756
C 1.0090 6.0630 -0.3086
C 1.2833 -2.5102 -1.0533
C 1.3351 0.1418 2.5318
H -0.8135 3.3448 -1.2061
H 0.4308 -1.6192 1.9835
C -1.0385 -2.3118 -0.1820
N 1.1422 1.9738 0.1280
H -3.1394 -2.0309 0.0752
H 1.6317 -2.9991 -0.1360
O -0.6714 1.1595 -0.9825
C 0.1677 -1.5232 -0.7048
C 2.0083 5.3644 0.3533
C 1.0190 3.3555 -0.0794
C -2.1876 -1.0346 1.6982
H -2.2904 -0.5771 -0.4207
H -0.1746 -1.0431 -1.6232
H -1.2387 0.9046 1.6298
H -3.1371 -0.5675 1.9633
H -0.7139 -2.8948 0.6995
N 2.1370 0.7100 3.1425
H 1.5618 -4.3144 -2.2272
C -2.2282 -1.4487 0.2314
N -1.4555 -3.2234 -1.2512
H -1.1061 0.0818 3.1675
N 2.0229 4.0369 0.4710
H 1.8042 -0.4651 0.1702
H -2.1047 -1.9358 2.3137

Structure: N#C[C@H]1CCC[C@H]2N[C@@H](F)CC[C@@H]2[C@H]1C(=O)Nc1ccccn1

51
C17H29BrN4
H 3.8072 2.2564 3.0623
N 1.7964 1.6535 -0.5376
C -0.6378 -1.0713 -1.7610
C 1.7531 2.0689 3.6857
C -0.7024 1.7946 3.7753
C -1.6758 -4.2837 -1.6930
H -1.2469 -2.5064 1.0446
C 1.8242 1.6202 0.9146
H 1.6900 2.4393 4.7075
C 0.4256 1.5054 1.6101
H -0.4420 3.0189 0.3787
H -0.5276 -1.8356 -4.2932
H -2.2782 -2.7608 -2.9366
H -0.7178 -5.0484 0.1074
H -2.2094 0.0151 -2.7667
C -0.7066 2.0146 0.7223
C -1.4362 -4.2976 -0.2034
H 0.0454 -0.5733 0.1842
H -0.5894 0.4369 -3.2965
C -0.9735 -2.8598 0.0531
C -1.0703 1.1158 -0.4849
H 1.2551 0.6992 -2.2725
H -1.1510 1.7360 -1.3809
H -1.6946 -0.8994 -4.9413
H -2.0648 0.6993 -0.3173
C -1.6266 -2.0234 -1.0703
H 0.2616 3.3273 2.7796
H -2.3936 -4.4946 0.2833
H 0.1117 -2.8108 -0.0408
C 1.2802 0.4703 -1.2050
N -2.1843 -3.0452 -1.9668
H 2.0047 -0.3390 -1.0788
H -2.4583 -1.4313 -0.6778
C 2.5556 2.8613 1.4112
C -1.2283 -0.4029 -3.0043
H 0.2445 0.4574 1.8565
H 1.3053 2.4789 -0.8550
N -1.5842 1.3949 4.4089
H 2.4156 0.7409 1.1905
H 0.2118 -1.6842 -2.0871
H -2.1860 -5.1142 -2.1589
Br 0.2534 -4.6119 -2.5927
C 0.4209 2.2597 2.9590
N -1.4054 -1.3696 -4.0944
C -0.0989 -0.0356 -0.7543
H 1.9337 3.7372 1.1985
H -1.5947 2.1416 1.3445
C 2.8657 2.7836 2.9084
H 3.4694 2.9840 0.8330
H 1.9510 0.9972 3.7493
H 3.0025 3.7909 3.3025

Structure: N#C[C@H]1CCC[C@@H]2NC[C@H]([C@H](CN)[C@@H]3CC[C@H](Br)N3)CC[C@H]12

24
C9H13NS
H -0.0371 1.3726 -2.3821
H -1.4894 1.2357 -0.1622
C 1.2020 -0.1890 -1.5727
H 0.8345 -0.2832 1.0798
N -0.9329 2.3078 2.7328
H -0.8452 -0.7707 -1.3944
C 0.5382 1.9579 -0.3929
H -2.0689 -1.1453 0.7918
H 1.3590 -0.6478 -2.5492
C 0.8384 1.2887 -1.7323
H 2.1311 -0.2959 -1.0078
H 0.2442 -2.7821 1.9077
C -0.5453 1.1973 0.3899
H 1.6491 1.8235 -2.2271
H -1.2552 -3.3688 1.1778
C -0.4970 -2.5918 1.1345
H 1.4433 1.9832 0.2186
C -0.7754 1.8244 1.6937
C -1.0909 -1.1898 1.2768
H -1.2195 -0.9204 2.3248
C -0.1273 -0.2647 0.5543
S 0.3389 -2.6509 -0.4971
H 0.2246 2.9906 -0.5437
C 0.0808 -0.8811 -0.8208

Structure: N#C[C@H]1CCC[C@H]2SCC[C@H]12

24
C9H13NS
H -0.4566 -1.1530 1.8798
C 1.6257 0.1434 -0.4413
H 3.0072 -1.5051 -0.8305
H 2.2028 1.0561 -0.5871
H -1.0166 0.8493 -1.6348
H -2.8658 -0.7150 -1.0390
H -2.6687 -0.3149 0.6578
C 0.5847 0.3032 0.6623
C 0.0953 2.6458 0.0738
N 0.5887 3.6544 -0.2044
H -2.2838 1.6959 -0.7653
C -1.0468 -1.4785 -0.1644
C -1.5189 0.9260 -0.6683
H 1.1430 -0.1017 -1.3879
H 3.2792 -0.6653 0.7020
H -0.5519 -1.6086 -1.1291
H -1.0614 1.4938 1.3392
C -2.1322 -0.4156 -0.2904
C -0.0084 -1.0919 0.8864
H 1.1159 0.5928 1.5731
H -1.4731 -2.4472 0.0968
S 1.4339 -2.2078 0.8630
C -0.5110 1.3531 0.4045
C 2.5187 -1.0091 0.0038

Structure: N#C[C@H]1CCC[C@H]2SCC[C@@H]12